A relaxed molecule: calculated positions (Å); atoms in the order of the SMILES, hydrogens last

## C=CCC[C@](O)(Br)OC

Angles: C1–C2–C3 124°, C2–C3–C4 111°, C3–C4–C5 114°, C4–C5–O6 109°, C4–C5–Br7 109°, C4–C5–O8 109°, O6–C5–Br7 106°, O6–C5–O8 115°, Br7–C5–O8 109°, C5–O8–C9 117°

atom x y z
C1 1.698 -2.186 -2.285
C2 1.884 -1.107 -1.526
C3 1.027 -0.742 -0.355
C4 0.337 0.600 -0.574
C5 -0.494 1.069 0.594
O6 -1.142 2.237 0.253
Br7 0.757 1.539 2.139
O8 -1.318 0.060 0.995
C9 -2.313 0.395 1.952
H10 0.893 -2.879 -2.082
H11 2.346 -2.407 -3.121
H12 2.701 -0.431 -1.758
H13 1.644 -0.676 0.544
H14 0.282 -1.517 -0.184
H15 1.061 1.382 -0.798
H16 -0.352 0.534 -1.419
H17 -1.309 2.756 1.045
H18 -2.820 -0.534 2.190
H19 -1.852 0.802 2.853
H20 -3.026 1.106 1.538